**Bonds broken and formed (calculated, isolated molecules, 298.15 K, bond dissociation enthalpies in kcal/mol, from a machine-learned potential, ±0.5 kcal/mol)**

CC(=S)OCOC(F)(F)F + C (methane) → CCOC(C)=S + OC(F)(F)F: ΔH -7.4 kcal/mol
  broken: C-O in CC(=S)OCOC(F)(F)F 97.8, C-H in C (methane) 104.7
  formed: C-C in CCOC(C)=S 90.4, O-H in OC(F)(F)F 119.5